A distorted molecule: computed positions (Å) and forces (kJ/mol/Å, ±0.9); atoms in the order of the SMILES, hydrogens last

C=C[C@@H](CC#N)OC(=O)CNC(C)=O

Energy above the relaxed shape: 197.0 kJ/mol

atom x y z Fx Fy Fz
C1 2.546 -2.672 -1.584 -662.8 98.1 -74.3
C2 1.432 -1.830 -1.321 36.3 -252.6 -188.3
C3 1.451 -0.487 -0.630 456.3 -261.6 76.5
C4 1.224 0.669 -1.537 -348.4 93.0 167.3
C5 -0.137 0.472 -2.175 397.5 97.3 160.6
N6 -1.173 0.356 -2.609 -294.1 -45.3 -125.9
O7 0.575 -0.608 0.427 -138.4 134.0 201.8
C8 0.853 0.195 1.559 -64.2 -119.0 -189.0
O9 1.898 0.700 1.757 133.8 53.3 8.2
C10 -0.281 0.286 2.498 -173.1 -71.3 -106.0
N11 -1.608 0.277 1.899 473.1 716.6 -162.4
C12 -1.786 1.271 0.918 -21.5 -55.2 19.7
C13 -3.104 1.304 0.210 44.4 -663.8 -83.4
O14 -0.914 2.076 0.611 -13.8 -69.0 76.5
H15 3.401 -2.352 -1.188 354.9 69.2 112.8
H16 2.385 -3.616 -2.151 41.3 93.3 65.6
H17 0.388 -2.130 -1.693 161.3 30.3 46.2
H18 2.524 -0.496 -0.154 -155.9 78.6 -98.6
H19 1.939 0.798 -2.264 162.2 2.1 -150.7
H20 1.158 1.592 -0.906 -0.8 -57.7 -61.5
H21 -0.093 1.108 3.115 0.1 152.5 59.0
H22 -0.286 -0.525 3.143 39.1 -180.3 116.5
H23 -2.179 -0.422 1.947 -375.3 -480.0 40.1
H24 -3.552 2.175 0.270 -195.2 415.0 29.1
H25 -3.849 0.454 0.548 135.7 163.8 -20.8
H26 -2.931 1.015 -0.860 7.6 58.6 80.9